Conformers, computed (gas phase, atoms numbered as in the SMILES, hydrogens last, ±0.1 kcal/mol):

COC(=O)/C=[N+](/C)[O-]

{"conformer": "1", "shape": "C1-O2-C3-O4 0°; O2-C3-C5-N6 -1°", "relative_energy_kcal_per_mol": 0.00}
{"conformer": "2", "shape": "C1-O2-C3-O4 -171°; O2-C3-C5-N6 63°", "relative_energy_kcal_per_mol": 5.89}

c1cc2ncncc2c(SC[C@@H]2CCCCNC2)n1

{"conformer": "1", "shape": "C8-C9-S10-C11 -179°; C9-S10-C11-C12 79°; S10-C11-C12-C13 -163°", "relative_energy_kcal_per_mol": 0.00}
{"conformer": "2", "shape": "C8-C9-S10-C11 -175°; C9-S10-C11-C12 98°; S10-C11-C12-C13 -66°", "relative_energy_kcal_per_mol": 0.60}
{"conformer": "3", "shape": "C8-C9-S10-C11 -177°; C9-S10-C11-C12 104°; S10-C11-C12-C13 -67°", "relative_energy_kcal_per_mol": 0.72}
{"conformer": "4", "shape": "C8-C9-S10-C11 177°; C9-S10-C11-C12 -79°; S10-C11-C12-C13 -59°", "relative_energy_kcal_per_mol": 0.99}
{"conformer": "5", "shape": "C8-C9-S10-C11 176°; C9-S10-C11-C12 -78°; S10-C11-C12-C13 -69°", "relative_energy_kcal_per_mol": 1.21}

Cc1nc(/C=C\C(=O)O)nn1C

{"conformer": "1", "shape": "N3-C4-C5-C6 0°; C5-C6-C7-O8 -180°; C6-C7-O9-H18 -1°; hydrogen bond O9-H···N3 1.69 Å", "relative_energy_kcal_per_mol": 0.00}
{"conformer": "2", "shape": "N3-C4-C5-C6 179°; C5-C6-C7-O8 -179°; C6-C7-O9-H18 -1°; hydrogen bond O9-H···N10 1.72 Å", "relative_energy_kcal_per_mol": 2.19}
{"conformer": "3", "shape": "N3-C4-C5-C6 7°; C5-C6-C7-O8 -108°; C6-C7-O9-H18 -179°", "relative_energy_kcal_per_mol": 5.55}

CC(=O)Nc1c(N)nnc(NO)c1C#CS(C)(=O)=O

{"conformer": "1", "shape": "C1-C2-N4-C5 -176°; C2-N4-C5-C6 -49°; C5-C6-N7-H24 46°; N9-C10-N11-O12 -123°; C10-N11-O12-H27 -122°; hydrogen bond N7-H···O3 1.91 Å", "relative_energy_kcal_per_mol": 0.00}
{"conformer": "2", "shape": "C1-C2-N4-C5 173°; C2-N4-C5-C6 49°; C5-C6-N7-H24 -45°; N9-C10-N11-O12 129°; C10-N11-O12-H27 125°; hydrogen bond N7-H···O3 1.90 Å", "relative_energy_kcal_per_mol": 0.19}
{"conformer": "3", "shape": "C1-C2-N4-C5 175°; C2-N4-C5-C6 49°; C5-C6-N7-H24 -47°; N9-C10-N11-O12 12°; C10-N11-O12-H27 -5°; hydrogen bond N7-H···O3 1.91 Å; hydrogen bond O12-H···N9 1.91 Å", "relative_energy_kcal_per_mol": 0.85}
{"conformer": "4", "shape": "C1-C2-N4-C5 -171°; C2-N4-C5-C6 -134°; C5-C6-N7-H24 51°; N9-C10-N11-O12 14°; C10-N11-O12-H27 -9°; hydrogen bond O12-H···N9 1.91 Å", "relative_energy_kcal_per_mol": 2.65}
{"conformer": "5", "shape": "C1-C2-N4-C5 -21°; C2-N4-C5-C6 142°; C5-C6-N7-H24 -172°; N9-C10-N11-O12 -127°; C10-N11-O12-H27 -121°", "relative_energy_kcal_per_mol": 3.82}

N#Cc1ccc(C[C@@H](C=O)CO)cc1

{"conformer": "1", "shape": "C5-C6-C7-C8 92°; C6-C7-C8-C9 173°; C7-C8-C9-O10 117°; C7-C8-C11-O12 -55°; C8-C11-O12-H23 -69°; hydrogen bond O12-H···O10 2.22 Å", "relative_energy_kcal_per_mol": 0.00}
{"conformer": "2", "shape": "C5-C6-C7-C8 -70°; C6-C7-C8-C9 170°; C7-C8-C9-O10 125°; C7-C8-C11-O12 176°; C8-C11-O12-H23 68°; hydrogen bond O12-H···O10 2.19 Å", "relative_energy_kcal_per_mol": 1.43}
{"conformer": "3", "shape": "C5-C6-C7-C8 70°; C6-C7-C8-C9 65°; C7-C8-C9-O10 124°; C7-C8-C11-O12 176°; C8-C11-O12-H23 69°; hydrogen bond O12-H···O10 2.18 Å", "relative_energy_kcal_per_mol": 1.74}
{"conformer": "4", "shape": "C5-C6-C7-C8 98°; C6-C7-C8-C9 175°; C7-C8-C9-O10 -12°; C7-C8-C11-O12 -59°; C8-C11-O12-H23 -175°", "relative_energy_kcal_per_mol": 1.76}
{"conformer": "5", "shape": "C5-C6-C7-C8 84°; C6-C7-C8-C9 -68°; C7-C8-C9-O10 129°; C7-C8-C11-O12 171°; C8-C11-O12-H23 70°; hydrogen bond O12-H···O10 2.22 Å", "relative_energy_kcal_per_mol": 1.87}

N#CC[C@@H]1C(=O)OC[C@H]1c1ccc(F)cc1

{"conformer": "1", "shape": "C2-C3-C4-C5 71°; C8-C9-C10-C11 -126°", "relative_energy_kcal_per_mol": 0.00}
{"conformer": "2", "shape": "C2-C3-C4-C5 -175°; C8-C9-C10-C11 61°", "relative_energy_kcal_per_mol": 0.59}
{"conformer": "3", "shape": "C2-C3-C4-C5 178°; C8-C9-C10-C11 35°", "relative_energy_kcal_per_mol": 1.73}
{"conformer": "4", "shape": "C2-C3-C4-C5 69°; C8-C9-C10-C11 46°", "relative_energy_kcal_per_mol": 1.97}
{"conformer": "5", "shape": "C2-C3-C4-C5 -78°; C8-C9-C10-C11 61°", "relative_energy_kcal_per_mol": 2.51}